## Computed conformers of NNc1occ2nc(/C=C/c3ccccc3C=O)nc([N+](=O)[O-])c12 (isolated molecules, atoms numbered as in the SMILES, hydrogens last, from a machine-learned potential, ±0.1 kcal/mol)

conformer: shape, ΔE (kcal/mol)
1: H25-N1-N2-C3 76°; N1-N2-C3-O4 -17°; N7-C8-C9-C10 176°; C9-C10-C11-C12 -34°; C15-C16-C17-O18 171°; hydrogen bond N2-H···O23 1.99 Å, 0.00
2: H25-N1-N2-C3 40°; N1-N2-C3-O4 17°; N7-C8-C9-C10 -4°; C9-C10-C11-C12 -32°; C15-C16-C17-O18 172°; hydrogen bond N2-H···O23 1.99 Å, 1.27
3: H25-N1-N2-C3 76°; N1-N2-C3-O4 -15°; N7-C8-C9-C10 2°; C9-C10-C11-C12 31°; C15-C16-C17-O18 5°; hydrogen bond N2-H···O22 1.99 Å, 1.28
4: H25-N1-N2-C3 -138°; N1-N2-C3-O4 22°; N7-C8-C9-C10 178°; C9-C10-C11-C12 28°; C15-C16-C17-O18 5°; hydrogen bond N2-H···O22 1.93 Å, 1.63